Bonds broken and formed (calculated, gas phase, 298.15 K, bond dissociation enthalpies in kcal/mol, ±0.5 kcal/mol)

OCCC1(Cl)CCCN1 + CCl (chloromethane) -> C (methane) + OC(Cl)CC1(Cl)CCCN1
Broken: H-C in OCCC1(Cl)CCCN1 92.7, C-Cl in CCl (chloromethane) 83.6
Formed: H-C in C (methane) 104.7, C-Cl in OC(Cl)CC1(Cl)CCCN1 80.5
ΔH = 176.3 - 185.2 = -8.9 kcal/mol